Dog cut from calcium oxide, Ca23O23, computed

Root-mean-square spreads of the atoms along three axes (Å): as cut 5.2 × 2.8 × 1.3, relaxed 5.8 × 2.1 × 1.3

Energy released: 22.9 eV, ±2%

---

Gate cut from silver chloride, Ag16Cl16

Root-mean-square spreads of the atoms along three axes (Å): as cut 9.5 × 3.2 × 0.0, relaxed 3.4 × 2.2 × 1.9

Energy released: 14.3 eV, ±2%

As cut (Å):
Cl -13.49 -0.04 5.38
Ag -13.52 0.04 8.10
Ag -10.79 0.00 -0.02
Cl -10.80 0.02 2.71
Ag -10.81 -0.01 5.40
Cl -10.79 0.02 8.08
Ag -8.10 -0.01 -2.71
Cl -8.07 0.01 0.00
Ag -8.06 -0.01 2.70
Cl -8.11 0.00 5.41
Ag -8.11 0.01 8.09
Ag -5.44 0.02 5.41
Cl -5.37 0.00 8.10
Cl -2.67 0.00 5.42
Ag -2.70 0.01 8.09
Ag -0.02 0.00 5.40
Cl 0.03 0.00 8.08
Cl 2.70 -0.03 5.38
Ag 2.71 -0.00 8.09
Ag 5.38 0.02 5.36
Cl 5.37 -0.00 8.14
Cl 8.09 -0.02 5.35
Ag 8.06 -0.01 8.13
Cl 10.77 0.01 -2.74
Ag 10.81 -0.02 -0.00
Cl 10.82 0.02 2.72
Ag 10.77 0.01 5.40
Cl 10.82 0.03 8.08
Cl 13.47 -0.01 5.39
Ag 13.51 0.00 8.08
Ag 16.22 0.01 5.39
Cl 16.20 0.01 8.08

Relaxed (Å):
Cl -6.40 0.94 4.70
Ag -4.61 1.88 5.89
Ag -0.32 0.66 1.09
Cl -2.46 -0.05 0.49
Ag -5.00 -0.93 4.48
Cl -3.01 2.92 7.28
Ag 2.04 2.52 3.79
Cl 1.86 1.31 1.66
Ag -2.82 -1.40 2.40
Cl -3.67 -2.85 4.11
Ag -2.53 0.54 7.64
Ag -1.47 -2.06 5.50
Cl -2.35 -1.89 7.82
Cl -1.59 0.57 4.60
Ag 0.15 -1.56 8.13
Ag -0.64 2.39 6.21
Cl 0.00 0.98 8.63
Cl 0.12 -2.74 3.67
Ag 1.47 -2.62 5.69
Ag 0.70 -0.16 3.67
Cl 2.32 -2.66 7.94
Cl 2.91 -0.24 4.97
Ag 1.93 0.87 7.08
Cl 1.56 3.49 5.96
Ag 4.52 2.24 5.96
Cl 4.76 3.15 3.75
Ag 5.09 0.90 3.01
Cl 4.36 1.22 8.13
Cl 5.74 -1.20 2.15
Ag 4.69 -1.06 7.30
Ag 5.74 -2.06 4.33
Cl 5.82 -3.01 6.47

---

Horse cut from calcium oxide, Ca27O27, heated, 1.5 ps at each temperature

| temperature (K) | bonds left from before heating | pieces | outcome |
| --- | --- | --- | --- |
| 300 | 100% | 1 | bends but holds |
| 700 | 99% | 1 | bends but holds |
| 1100 | 88% | 1 | bends but holds |
| 1600 | 79% | 1 | rearranges |
| 2200 | 67% | 1 | loses its order |

---

House cut from silicon, H48Si55, heated, 1.5 ps at each temperature

{"temperature (K)": "300", "bonds left from before heating": "100%", "pieces": "1", "outcome": "holds its shape"}
{"temperature (K)": "700", "bonds left from before heating": "100%", "pieces": "1", "outcome": "holds its shape"}
{"temperature (K)": "1100", "bonds left from before heating": "100%", "pieces": "1", "outcome": "holds its shape"}
{"temperature (K)": "1600", "bonds left from before heating": "100%", "pieces": "1", "outcome": "holds its shape"}
{"temperature (K)": "2200", "bonds left from before heating": "100%", "pieces": "1", "outcome": "holds its shape"}

---

Pretzel cut from zinc oxide, Zn35O35

Root-mean-square spreads of the atoms along three axes (Å): as cut 7.3 × 5.2 × 1.1, relaxed 6.8 × 3.3 × 1.7

Energy released: 56.9 eV, ±2%

---

Snake cut from silicon, H30Si18, heated, 1.5 ps at each temperature

| temperature (K) | bonds left from before heating | pieces | outcome |
| --- | --- | --- | --- |
| 300 | 100% | 1 | holds its shape |
| 700 | 100% | 1 | holds its shape |
| 1100 | 100% | 1 | holds its shape |
| 1600 | 100% | 1 | bends but holds |
| 2200 | 100% | 1 | holds its shape |